Computed acidities of Nc1ccncn1 (isolated molecules, 298.15 K, from a machine-learned potential, ±1.8 kJ/mol)

| ion formed | atom | deprotonation enthalpy (kJ/mol) |
| --- | --- | --- |
| [NH-]c1ccncn1 | N | 1476 |